Bonds broken and formed, computed (isolated molecules, 298.15 K, bond dissociation enthalpies in kJ/mol, from a machine-learned potential, ±2 kJ/mol)

C1CCC2SCNC2C1 + OO → OC12CCCCC1SCN2 + O; broken C-H in C1CCC2SCNC2C1 391, O-O in OO 210; formed C-O in OC12CCCCC1SCN2 406, H-O in O 496; ΔH 601 - 902 = -301 kJ/mol